Distorted molecules, computed positions (Å) and forces (eV/Å, ±0.009). Atoms in the order of the SMILES, hydrogens last

COCNC(=O)[C@H](N)C#N

Energy above the relaxed shape: 2.03 eV

19
positions, forces
C -0.25 -0.44 2.51 -3.42 3.03 8.30
O -1.48 -0.82 2.07 0.48 -0.87 -2.13
C -1.13 -1.38 0.84 -1.27 -0.75 -1.35
N -0.71 -0.40 -0.13 -0.02 -0.04 0.04
C 0.59 -0.17 -0.41 0.05 -0.02 -0.05
O 1.53 -0.77 0.06 -0.04 0.01 -0.06
C 0.83 0.99 -1.40 0.01 0.00 0.03
N -0.38 1.37 -2.12 0.00 -0.01 -0.01
C 1.96 0.65 -2.29 0.01 0.00 -0.01
N 2.79 0.42 -3.05 -0.02 0.00 0.01
H 0.38 -1.14 2.93 1.59 -2.00 -0.23
H -0.73 -0.02 3.76 1.68 -0.80 -2.72
H 0.12 0.49 2.29 1.00 1.58 -1.62
H -2.03 -1.87 0.47 0.00 -0.10 -0.20
H -0.32 -2.09 0.94 -0.05 -0.02 0.00
H -1.38 0.22 -0.56 -0.01 0.00 -0.01
H 1.14 1.83 -0.78 0.00 -0.01 -0.01
H -0.28 2.30 -2.51 0.00 -0.01 0.01
H -0.54 0.74 -2.90 0.00 0.01 0.00

Bond to hydrogen, length, relaxed length, force on H away from its neighbour:
C1–H11 1.03 1.09 2.24
C1–H12 1.40 1.08 -3.24
C1–H13 1.02 1.09 2.14
C3–H14 1.09 1.09 0.11
C3–H15 1.08 1.08 -0.02
N4–H16 1.01 1.01 0.01
C7–H17 1.09 1.09 -0.01
N8–H18 1.01 1.01 -0.01
N8–H19 1.02 1.02 -0.01

O=C(/C=C/Cl)OCCCl

Energy above the relaxed shape: 9.46 eV

15
positions, forces
O -0.68 1.15 0.43 -4.02 1.78 3.49
C -0.13 0.67 -0.48 5.06 -10.74 31.81
C -0.11 1.01 -1.53 6.79 1.55 -33.91
C -0.98 1.70 -2.07 -5.84 6.25 -4.62
Cl -1.19 2.20 -3.92 0.54 -1.11 3.33
O 1.00 -0.17 0.00 -0.82 -1.16 -4.20
C 0.95 -0.79 1.26 8.70 2.71 -2.06
C 0.00 -1.71 1.51 -6.41 1.61 6.83
Cl 0.37 -2.21 3.40 -0.43 0.24 -2.00
H 0.54 0.27 -2.56 -1.39 2.26 3.45
H -1.66 2.22 -1.39 -0.26 0.07 -0.98
H 1.05 0.05 1.85 -1.08 1.41 2.64
H 2.06 -1.19 1.45 -2.13 0.29 -0.92
H -0.99 -1.11 1.69 1.36 -1.29 -0.37
H -0.27 -2.56 1.09 -0.06 -3.88 -2.48

Bond to hydrogen, length, relaxed length, force on H away from its neighbour:
C3–H10 1.43 1.08 -4.30
C4–H11 1.09 1.08 -0.41
C7–H12 1.03 1.09 2.55
C7–H13 1.20 1.08 -2.22
C8–H14 1.17 1.08 -1.87
C8–H15 0.99 1.09 4.42